Calculated geometry (gas phase, Å, at the energy minimum):

CC(C)[C@@H]1C=C(C(F)F)C1, C8H12F2:

22
CC(C)[C@@H]1C=C(C(F)F)C1 C8H12F2
H -1.34 -0.87 1.75
H 1.23 -0.99 2.19
C -1.82 -0.40 -0.37
H -0.08 1.51 0.77
H 2.87 -0.68 1.64
C -0.85 0.52 -1.07
F -2.82 -1.84 -1.91
H 1.32 -0.97 -0.29
C 1.86 -0.28 1.66
H 1.91 1.13 -1.51
C -1.16 -0.40 0.79
H 1.89 0.65 2.23
H -0.30 0.07 -1.90
H -3.54 -1.67 -0.05
H 2.32 1.90 0.03
H -1.26 1.48 -1.39
C -0.07 0.53 0.29
C -3.07 -1.05 -0.82
C 1.35 -0.02 0.25
C 2.27 0.94 -0.50
H 3.28 0.54 -0.56
F -3.97 -0.12 -1.23

Rotational constants (GHz): 3.105, 0.591, 0.571

C#CCC(=N)c1ccc(N)cc1, C10H10N2:

22
C#CCC(=N)c1ccc(N)cc1 C10H10N2
C 4.71 -1.47 -0.04
H 2.49 0.80 0.39
C 1.22 -0.92 0.17
C -2.62 1.00 0.01
H 2.25 -2.46 0.55
H -1.13 -1.92 0.91
H -3.35 -0.84 0.83
C -1.48 1.68 -0.42
H -1.57 2.70 -0.79
H -3.96 2.38 -0.65
C -1.24 -0.91 0.54
H 2.30 0.25 -1.26
H 0.63 1.63 -0.70
C 3.69 -0.83 -0.14
C 2.44 -0.10 -0.24
C -0.09 -0.23 0.11
C -0.23 1.07 -0.36
H -4.65 1.00 -0.01
H 5.62 -2.02 0.04
C -2.48 -0.31 0.49
N 1.28 -2.13 0.56
N -3.86 1.63 0.01

Rotational constants (GHz): 3.377, 0.431, 0.383

O=S(=O)(N[C@@H]1C[C@@H]2CCCCC[C@@H]21)c1cnccn1, C13H19N3O2S:

38
O=S(=O)(N[C@@H]1C[C@@H]2CCCCC[C@@H]21)c1cnccn1 C13H19N3O2S
C -0.12 -0.53 0.87
H -0.57 -0.55 3.69
C -1.39 -0.62 1.71
H -3.17 -2.72 -3.29
H 2.23 -0.93 -0.59
H -1.67 -1.67 1.84
H -2.21 -0.15 1.15
C 2.07 1.66 0.60
H -1.62 2.07 2.54
N 2.02 -0.14 -1.19
S 1.86 -0.56 -2.74
H 0.92 -3.17 -3.63
H -0.19 -1.26 0.05
C 0.08 0.84 0.26
O 2.77 -1.64 -2.97
H 2.73 2.50 0.40
C 0.67 1.92 1.21
H 2.61 0.91 1.18
C 0.06 -2.56 -3.38
H 0.31 2.90 0.91
H 1.20 1.72 -1.40
O 1.88 0.63 -3.52
H -2.84 -0.39 -2.44
H 1.15 0.95 3.07
C 0.23 -1.26 -2.91
C 1.36 1.01 -0.60
H 0.74 -0.83 1.47
H -1.06 1.83 4.18
H 0.88 2.67 3.20
C -2.18 -2.31 -3.18
C -2.00 -1.01 -2.71
C -0.93 1.49 3.15
C 0.51 1.76 2.71
H -0.83 1.13 -0.26
N -1.15 -3.09 -3.52
C -1.30 0.01 3.10
H -2.26 -0.13 3.60
N -0.79 -0.48 -2.57

Rotational constants (GHz): 0.559, 0.248, 0.192

O=S(=O)(N[C@@H]1C[C@H]2CCCCC[C@@H]21)c1cnccn1, C13H19N3O2S:

38
O=S(=O)(N[C@@H]1C[C@H]2CCCCC[C@@H]21)c1cnccn1 C13H19N3O2S
C -0.15 -2.07 0.63
H 1.86 -3.45 -0.56
H -1.16 -3.32 -0.81
H -0.85 -1.11 -1.87
S -1.63 1.20 1.77
O -3.05 1.36 1.81
N -1.13 3.68 1.00
H 1.43 0.93 -1.78
N 0.29 4.36 3.33
C 0.92 -3.75 -1.04
H 0.81 1.12 0.60
H -1.75 1.32 -0.41
C -0.91 2.82 1.99
H -0.79 5.63 0.41
H 0.42 -2.24 1.54
O -0.94 0.34 2.68
C 0.86 -3.19 -2.47
H 2.13 -1.46 -2.37
C 0.40 0.65 -1.57
H 0.97 -4.84 -1.12
H -0.48 -4.18 0.54
H 0.94 -1.40 -3.66
C 1.09 -1.69 -2.61
C -0.63 4.90 1.19
C 0.17 0.52 -0.05
H -0.03 2.39 3.91
C 0.52 -0.98 -0.19
H -0.11 -3.45 -2.89
H 1.60 -3.71 -3.09
H 1.61 -1.05 -0.10
H -0.27 1.31 -2.12
C 0.07 5.24 2.35
C 0.20 -0.88 -1.70
H -1.14 -1.74 0.94
C -0.28 -3.38 -0.16
H 0.46 6.23 2.49
C -0.20 3.13 3.14
N -1.24 0.76 0.26

Rotational constants (GHz): 0.809, 0.184, 0.169

O=S(=O)(N[C@@H]1C[C@H]2CCCCC[C@H]21)c1cnccn1, C13H19N3O2S:

38
O=S(=O)(N[C@@H]1C[C@H]2CCCCC[C@H]21)c1cnccn1 C13H19N3O2S
N -3.83 -3.04 1.27
C -0.50 0.40 -0.41
H 0.49 2.18 0.27
C 2.30 -0.77 0.05
C -3.59 -2.22 0.24
O -4.19 1.15 -0.99
C 3.70 -0.19 -0.17
H 2.38 -1.62 0.73
H -0.41 -0.28 -1.26
N -1.78 1.08 -0.54
C -3.39 -0.86 0.43
H 3.09 2.54 -0.42
H -1.99 1.75 0.19
N -3.42 -0.29 1.63
H -4.06 -3.12 3.31
H 3.65 0.19 -2.28
C 0.75 1.29 -0.30
C -0.09 -0.30 0.90
H 0.97 2.54 -2.01
O -2.77 -0.61 -2.05
C 1.35 0.23 0.68
H 1.39 0.87 -2.31
C -3.66 -1.10 2.66
H -0.57 0.17 1.76
H 4.40 -1.02 -0.31
H 3.30 2.66 -2.15
H 1.81 0.66 1.56
C -3.87 -2.47 2.47
H 4.89 1.07 -1.42
C 1.48 1.68 -1.57
H 4.02 0.33 0.74
H 1.90 -1.15 -0.89
H -3.69 -0.66 3.64
C 3.85 0.75 -1.36
H -3.54 -2.65 -0.75
C 2.96 1.99 -1.36
S -3.10 0.23 -0.94
H -0.22 -1.38 0.96

Rotational constants (GHz): 0.668, 0.197, 0.171

C=CCCc1cc(NN)cc(O)n1, C9H13N3O:

26
C=CCCc1cc(NN)cc(O)n1 C9H13N3O
H -2.17 0.64 -2.24
C 1.63 -0.91 0.37
C 1.00 0.30 0.71
O -1.28 -3.03 0.51
C -2.09 1.96 0.17
H 3.01 -2.32 -1.27
C -1.55 1.53 -2.23
N 3.60 -1.99 -0.52
H -2.79 1.13 0.04
H -2.67 2.82 0.51
H 1.25 -3.03 0.06
H -0.77 3.14 -1.15
H -1.03 1.78 -3.14
C -1.42 2.26 -1.13
H -2.17 -2.74 0.73
H -1.62 1.45 2.21
H 3.73 -2.76 0.13
H -0.37 2.40 1.41
N -1.12 -0.79 0.89
C -1.09 1.59 1.27
C -0.51 -1.92 0.57
C 0.85 -2.06 0.30
H 1.57 1.22 0.77
H 3.39 -0.05 -0.10
N 2.99 -0.93 0.16
C -0.36 0.32 0.95

Rotational constants (GHz): 1.086, 0.523, 0.438